# Calculated conformers (isolated molecules, atoms numbered as in the SMILES, hydrogens last, from a machine-learned potential, ±0.4 kJ/mol)

## NC(=O)[C@@H]1O[C@H]1Br

| conformer | shape | energy above the lowest (kJ/mol) |
| --- | --- | --- |
| 1 | H8-N1-C2-O3 7°; N1-C2-C4-O5 9° | 0.00 |
| 2 | H8-N1-C2-O3 -173°; N1-C2-C4-O5 -142° | 11.51 |

## CO[C@@H]1CCC[C@@H]2CC[C@@H](C(=O)O[C@H]3CCC[C@H](SC)N3)[C@@H]21

| conformer | shape | energy above the lowest (kJ/mol) |
| --- | --- | --- |
| 1 | C1-O2-C3-C4 -157°; C9-C10-C11-O12 72°; C10-C11-O13-C14 179°; C11-O13-C14-C15 151°; C17-C18-S19-C20 -175°; O2 on C3 equatorial; C8 on C7 equatorial; C10 on C22 axial; O13 on C14 equatorial; S19 on C18 axial | 0.00 |
| 2 | C1-O2-C3-C4 -156°; C9-C10-C11-O12 80°; C10-C11-O13-C14 178°; C11-O13-C14-C15 83°; C17-C18-S19-C20 176°; O2 on C3 equatorial; C8 on C7 equatorial; C10 on C22 axial; O13 on C14 equatorial; S19 on C18 axial | 2.07 |
| 3 | C1-O2-C3-C4 -71°; C9-C10-C11-O12 104°; C10-C11-O13-C14 177°; C11-O13-C14-C15 171°; C17-C18-S19-C20 71°; O2 on C3 axial; C8 on C7 axial; C10 on C22 equatorial; O13 on C14 equatorial; S19 on C18 axial; hydrogen bond N21-H···O12 2.26 Å | 3.53 |
| 4 | C1-O2-C3-C4 -70°; C9-C10-C11-O12 57°; C10-C11-O13-C14 -177°; C11-O13-C14-C15 75°; C17-C18-S19-C20 77° | 6.79 |
| 5 | C1-O2-C3-C4 -72°; C9-C10-C11-O12 25°; C10-C11-O13-C14 -175°; C11-O13-C14-C15 82°; C17-C18-S19-C20 77°; O2 on C3 axial; C8 on C7 axial; C10 on C22 equatorial; O13 on C14 equatorial; S19 on C18 axial | 9.00 |

## C=C(C)[C@@](N)(O)CP(C)C

| conformer | shape | energy above the lowest (kJ/mol) |
| --- | --- | --- |
| 1 | C1-C2-C4-N5 -121°; C2-C4-N5-H16 177°; C2-C4-O6-H18 76°; C2-C4-C7-P8 -67°; C4-C7-P8-C9 -164° | 0.00 |
| 2 | C1-C2-C4-N5 23°; C2-C4-N5-H16 59°; C2-C4-O6-H18 171°; C2-C4-C7-P8 -178°; C4-C7-P8-C9 -102° | 4.03 |
| 3 | C1-C2-C4-N5 -118°; C2-C4-N5-H16 -176°; C2-C4-O6-H18 -167°; C2-C4-C7-P8 -169°; C4-C7-P8-C9 100° | 6.36 |
| 4 | C1-C2-C4-N5 5°; C2-C4-N5-H16 -67°; C2-C4-O6-H18 -69°; C2-C4-C7-P8 67°; C4-C7-P8-C9 -94° | 7.88 |
| 5 | C1-C2-C4-N5 -121°; C2-C4-N5-H16 175°; C2-C4-O6-H18 -60°; C2-C4-C7-P8 -51°; C4-C7-P8-C9 -180° | 7.90 |